Computed isomers of C12H11Cl (gas phase, 298.15 K, ±1 kJ/mol)

| isomer | relative enthalpy (kJ/mol) |
| --- | --- |
| Cl/C=C/C=C/C=C\c1ccccc1 | 10.1 |
| Cl/C=C/C=C\C=C/c1ccccc1 | 16.4 |
| Cl/C=C/C=C\C=C\c1ccccc1 | 5.8 |
| Cl/C=C/C=C/C=C/c1ccccc1 | 0.0 |